Calculated positions (bohr) and forces (hartree/bohr, ±0.00018), distorted molecules. Atoms in the order of the SMILES, hydrogens last

C#CC[C@@H](F)CC(C)=O

Energy above the relaxed shape: 0.0096 hartree

C1: at (-1.679, 2.348, 5.025); force (-0.0141, -0.0377, -0.0320)
C2: at (-2.292, 0.648, 3.588); force (0.0093, 0.0095, 0.0051)
C3: at (-2.832, -1.405, 1.731); force (-0.0268, 0.0016, 0.0203)
C4: at (-2.617, -0.594, -0.998); force (0.0079, -0.0024, 0.0018)
F5: at (-4.506, 1.056, -1.528); force (-0.0235, 0.0181, -0.0047)
C6: at (-0.203, 0.703, -1.665); force (0.0399, -0.0156, 0.0081)
C7: at (2.156, -1.068, -1.583); force (-0.0282, 0.0429, 0.0083)
C8: at (4.672, 0.141, -1.840); force (0.0100, 0.0090, -0.0085)
O9: at (1.882, -3.262, -1.227); force (-0.0005, -0.0450, 0.0036)
H10: at (-1.216, 3.791, 6.271); force (0.0042, 0.0144, 0.0128)
H11: at (-1.562, -2.979, 1.998); force (0.0051, -0.0035, 0.0042)
H12: at (-4.826, -2.151, 2.096); force (0.0260, 0.0108, -0.0070)
H13: at (-2.903, -2.207, -2.200); force (0.0005, -0.0108, -0.0034)
H14: at (0.204, 2.257, -0.414); force (-0.0022, 0.0075, 0.0080)
H15: at (-0.187, 1.492, -3.518); force (-0.0089, 0.0056, -0.0175)
H16: at (6.093, -1.339, -1.920); force (0.0014, 0.0022, -0.0013)
H17: at (5.085, 1.411, -0.248); force (-0.0042, -0.0036, -0.0052)
H18: at (4.677, 1.271, -3.592); force (0.0039, -0.0028, 0.0074)

OB(O)C1=C[C@@H]([SiH3])C1

Energy above the relaxed shape: 0.0600 hartree

O1: at (-5.872, -0.986, 0.626); force (0.0649, -0.0062, 0.0238)
B2: at (-3.211, -1.651, 2.033); force (-0.1616, 0.0594, -0.1058)
O3: at (-3.676, -3.322, 3.674); force (0.0235, -0.0547, 0.0641)
C4: at (-1.231, -0.124, 0.951); force (0.0600, 0.0163, -0.0011)
C5: at (1.219, -0.197, 1.660); force (0.0102, 0.0070, -0.0044)
C6: at (2.129, 1.721, -0.247); force (0.0001, -0.0002, 0.0008)
Si7: at (4.262, 0.473, -2.771); force (0.0010, -0.0004, -0.0011)
C8: at (-0.731, 1.896, -1.031); force (-0.0048, -0.0005, -0.0009)
H9: at (-7.249, -1.960, 1.293); force (0.0046, -0.0019, 0.0031)
H10: at (-2.046, -3.605, 4.402); force (0.0032, -0.0172, 0.0189)
H11: at (2.238, -1.275, 3.076); force (-0.0002, 0.0002, -0.0001)
H12: at (2.896, 3.458, 0.562); force (0.0003, -0.0001, 0.0002)
H13: at (4.716, 2.424, -4.716); force (-0.0003, 0.0000, 0.0003)
H14: at (6.720, -0.314, -1.702); force (-0.0003, 0.0002, 0.0002)
H15: at (3.037, -1.737, -3.956); force (-0.0001, 0.0000, 0.0002)
H16: at (-1.163, 1.358, -2.975); force (-0.0004, -0.0003, 0.0015)
H17: at (-1.592, 3.725, -0.641); force (-0.0002, -0.0014, 0.0004)

CS[C@H]1C=C[C@@H](CC(C)=O)C=C1

Energy above the relaxed shape: 0.0348 hartree

C1: at (0.993, 4.990, 1.173); force (0.0002, -0.0001, -0.0004)
S2: at (0.209, 6.356, -1.839); force (0.0000, 0.0003, 0.0000)
C3: at (-0.996, 3.550, -3.486); force (0.0005, 0.0002, 0.0006)
C4: at (1.027, 1.603, -3.753); force (-0.0011, -0.0011, 0.0011)
C5: at (0.897, -0.688, -2.703); force (0.0019, -0.0010, 0.0041)
C6: at (-1.319, -1.599, -1.187); force (-0.0154, -0.0153, -0.0307)
C7: at (-0.718, -2.573, 1.343); force (0.0594, 0.1104, 0.0725)
C8: at (1.199, -4.510, 1.731); force (-0.0085, -0.0308, -0.0105)
C9: at (2.400, -4.938, 4.277); force (-0.0001, 0.0070, -0.0005)
O10: at (1.590, -5.907, -0.041); force (0.0171, -0.0112, -0.0068)
C11: at (-3.440, 0.278, -1.166); force (-0.0001, -0.0017, 0.0040)
C12: at (-3.311, 2.568, -2.210); force (0.0007, -0.0006, -0.0001)
H13: at (2.420, 3.525, 0.957); force (-0.0003, 0.0000, 0.0002)
H14: at (-0.681, 4.219, 2.084); force (0.0000, -0.0003, 0.0001)
H15: at (1.752, 6.513, 2.322); force (0.0001, 0.0004, 0.0001)
H16: at (-1.478, 4.332, -5.334); force (-0.0001, 0.0000, -0.0003)
H17: at (2.683, 2.149, -4.824); force (-0.0002, -0.0003, -0.0001)
H18: at (2.435, -2.011, -2.956); force (0.0002, -0.0001, -0.0001)
H19: at (-1.991, -3.362, -2.035); force (-0.0048, 0.0020, -0.0162)
H20: at (-2.218, -2.687, 2.659); force (-0.0242, -0.0105, 0.0082)
H21: at (0.348, -0.623, 2.439); force (-0.0249, -0.0476, -0.0236)
H22: at (0.978, -4.889, 5.766); force (-0.0001, 0.0003, -0.0004)
H23: at (3.737, -3.416, 4.661); force (0.0001, -0.0004, 0.0008)
H24: at (3.385, -6.738, 4.294); force (-0.0009, 0.0005, -0.0014)
H25: at (-5.174, -0.304, -0.237); force (0.0005, 0.0002, -0.0003)
H26: at (-4.911, 3.838, -2.113); force (-0.0001, -0.0003, -0.0002)

O=[N+]([O-])c1ccc([C@H]2[C@@H]3C=CC=C[C@@H]32)cc1

Energy above the relaxed shape: 0.0158 hartree

O1: at (5.189, -6.223, -6.578); force (0.0055, -0.0050, -0.0022)
N2: at (6.129, -4.662, -5.194); force (0.0190, 0.0358, 0.0211)
O3: at (8.419, -4.047, -5.065); force (-0.0317, -0.0188, -0.0081)
C4: at (4.406, -3.158, -3.501); force (-0.0167, -0.0192, -0.0205)
C5: at (5.421, -1.267, -2.025); force (-0.0215, -0.0046, -0.0023)
C6: at (3.770, 0.137, -0.560); force (0.0034, 0.0171, 0.0182)
C7: at (1.186, -0.358, -0.588); force (-0.0217, 0.0070, 0.0212)
C8: at (-0.543, 1.112, 1.132); force (0.0265, 0.0068, -0.0225)
C9: at (-3.196, 1.806, 0.210); force (0.0111, 0.0061, -0.0115)
C10: at (-4.176, 4.307, 0.882); force (-0.0066, -0.0110, 0.0387)
C11: at (-4.523, 4.850, 3.413); force (-0.0084, 0.0519, -0.0496)
C12: at (-4.172, 3.088, 5.380); force (-0.0088, 0.0112, 0.0286)
C13: at (-3.519, 0.716, 4.896); force (0.0099, -0.0130, -0.0168)
C14: at (-2.721, -0.085, 2.326); force (-0.0253, -0.0239, 0.0215)
C15: at (0.191, -2.300, -2.072); force (0.0086, -0.0069, -0.0175)
C16: at (1.772, -3.691, -3.628); force (0.0311, 0.0014, 0.0068)
H17: at (7.366, -0.900, -2.071); force (0.0228, 0.0028, 0.0005)
H18: at (4.507, 1.645, 0.740); force (-0.0082, -0.0169, -0.0172)
H19: at (0.408, 2.562, 2.218); force (-0.0015, 0.0006, 0.0002)
H20: at (-3.630, 1.098, -1.662); force (-0.0004, -0.0009, 0.0021)
H21: at (-4.749, 5.596, -0.585); force (0.0002, 0.0017, -0.0003)
H22: at (-5.255, 6.805, 3.827); force (0.0090, -0.0249, 0.0001)
H23: at (-4.681, 3.725, 7.295); force (0.0035, -0.0083, -0.0103)
H24: at (-3.569, -0.670, 6.342); force (0.0006, -0.0113, 0.0103)
H25: at (-3.005, -2.110, 1.929); force (0.0020, 0.0121, -0.0001)
H26: at (-1.790, -2.767, -2.212); force (-0.0030, 0.0055, 0.0071)
H27: at (1.118, -5.218, -4.830); force (0.0006, 0.0046, 0.0022)

C#C/C(=C/SC)C1CC1

Energy above the relaxed shape: 0.2036 hartree

C1: at (0.366, 1.838, -6.159); force (0.0010, -0.0287, 0.0286)
C2: at (0.331, 1.257, -3.810); force (0.0049, 0.0393, -0.2131)
C3: at (0.602, 0.676, -1.439); force (-0.0179, 0.0433, 0.1319)
C4: at (1.354, -1.457, -0.432); force (0.0428, -0.1156, -0.0480)
S5: at (1.434, -2.492, 2.758); force (-0.0047, -0.0058, -0.0145)
C6: at (2.483, -5.839, 2.562); force (0.1260, 0.0750, 0.0528)
C7: at (-0.194, 2.760, 0.495); force (-0.1408, -0.0733, -0.0327)
C8: at (-2.641, 1.706, 2.463); force (0.1045, 0.2232, -0.0091)
C9: at (-2.821, 4.058, 0.009); force (0.0203, -0.0614, 0.0130)
H10: at (0.464, 1.815, -8.406); force (-0.0056, 0.0048, 0.0689)
H11: at (2.118, -3.216, -2.255); force (-0.0242, 0.0521, 0.0631)
H12: at (1.324, -7.091, 1.717); force (-0.0359, -0.0379, -0.0326)
H13: at (2.889, -6.311, 4.695); force (-0.0136, 0.0064, -0.0425)
H14: at (4.765, -5.569, 1.714); force (-0.0726, -0.0206, 0.0171)
H15: at (1.119, 4.018, 0.923); force (0.0619, 0.0461, 0.0372)
H16: at (-2.411, 3.132, 4.256); force (-0.0187, -0.0592, -0.0383)
H17: at (-3.527, 0.144, 2.019); force (-0.0411, -0.0784, -0.0120)
H18: at (-3.101, 6.044, 0.266); force (0.0066, 0.0079, 0.0233)
H19: at (-3.892, 3.673, -1.722); force (0.0071, -0.0173, 0.0071)

C=CC[C@@H]1C=C(c2ccccc2)C1

Energy above the relaxed shape: 0.0384 hartree

C1: at (1.712, -1.235, -8.240); force (-0.0253, 0.0134, -0.0740)
C2: at (2.652, 0.680, -6.900); force (-0.0030, 0.0021, -0.0088)
C3: at (3.574, 0.470, -4.238); force (0.0003, -0.0020, 0.0012)
C4: at (1.993, 2.052, -2.427); force (-0.0009, 0.0004, 0.0004)
C5: at (2.506, 1.707, 0.367); force (0.0001, 0.0001, -0.0004)
C6: at (0.178, 0.810, 0.876); force (0.0004, -0.0001, -0.0004)
C7: at (-1.138, -0.048, 3.134); force (-0.0008, -0.0001, 0.0001)
C8: at (-3.638, -0.878, 2.960); force (0.0000, 0.0002, -0.0006)
C9: at (-4.929, -1.704, 5.094); force (0.0006, 0.0000, 0.0002)
C10: at (-3.732, -1.715, 7.431); force (-0.0002, -0.0002, 0.0005)
C11: at (-1.238, -0.890, 7.627); force (-0.0002, 0.0001, -0.0008)
C12: at (0.046, -0.062, 5.498); force (0.0003, 0.0000, 0.0006)
C13: at (-0.709, 1.009, -1.842); force (0.0003, 0.0003, 0.0003)
H14: at (1.608, -3.120, -7.454); force (-0.0023, -0.0013, -0.0052)
H15: at (0.837, -0.894, -10.722); force (0.0306, -0.0122, 0.0869)
H16: at (2.725, 2.548, -7.745); force (0.0002, -0.0001, 0.0004)
H17: at (5.539, 1.102, -4.125); force (0.0000, -0.0002, -0.0005)
H18: at (3.529, -1.503, -3.629); force (0.0000, 0.0001, 0.0002)
H19: at (1.972, 4.024, -3.041); force (0.0001, -0.0001, 0.0000)
H20: at (4.166, 2.063, 1.506); force (0.0000, 0.0000, 0.0001)
H21: at (-4.567, -0.869, 1.138); force (0.0001, -0.0001, 0.0002)
H22: at (-6.862, -2.340, 4.931); force (-0.0004, -0.0001, 0.0000)
H23: at (-4.729, -2.363, 9.092); force (0.0002, 0.0002, -0.0002)
H24: at (-0.302, -0.893, 9.442); force (0.0002, 0.0000, 0.0002)
H25: at (1.981, 0.580, 5.654); force (-0.0001, -0.0001, 0.0000)
H26: at (-2.255, 2.327, -2.181); force (0.0001, 0.0000, -0.0002)
H27: at (-1.125, -0.781, -2.776); force (-0.0001, -0.0003, -0.0001)

N#C[C@@H](O)Cc1ccc(Cl)cc1

Energy above the relaxed shape: 0.0702 hartree

N1: at (3.252, 2.001, 5.166); force (0.0606, -0.0189, 0.0322)
C2: at (1.399, 2.517, 4.249); force (-0.0765, 0.0278, -0.0453)
C3: at (-1.023, 3.247, 2.903); force (0.0232, 0.0216, -0.0057)
O4: at (-0.448, 5.033, 0.781); force (-0.0560, 0.0095, 0.0876)
C5: at (-2.484, 0.855, 2.157); force (0.0387, 0.0314, -0.0724)
C6: at (-0.850, -0.531, 0.015); force (-0.0477, 0.0024, 0.0362)
C7: at (0.875, -2.391, 0.924); force (-0.0073, 0.0129, -0.1314)
C8: at (2.161, -3.680, -1.093); force (0.0177, -0.0071, 0.0637)
C9: at (1.717, -3.114, -3.584); force (0.0995, -0.0914, 0.0114)
Cl10: at (3.578, -4.622, -5.949); force (-0.0073, 0.0034, 0.0125)
C11: at (0.138, -1.474, -4.272); force (-0.1505, 0.1344, -0.1023)
C12: at (-1.463, -0.123, -2.577); force (0.0652, -0.0355, 0.0473)
H13: at (-2.053, 4.459, 4.167); force (-0.0071, 0.0000, 0.0075)
H14: at (0.448, 4.050, -0.248); force (0.0516, -0.0474, -0.0651)
H15: at (-2.765, -0.297, 3.696); force (-0.0051, -0.0269, 0.0361)
H16: at (-4.267, 1.477, 1.383); force (-0.0058, -0.0012, -0.0023)
H17: at (1.128, -2.836, 2.759); force (0.0096, -0.0100, 0.0565)
H18: at (3.689, -5.018, -0.590); force (-0.0147, 0.0067, -0.0062)
H19: at (-0.434, -0.923, -6.411); force (0.0264, -0.0225, 0.0492)
H20: at (-2.747, 1.301, -3.094); force (-0.0146, 0.0109, -0.0095)

NC(=O)C/C(O)=C\C(=O)O

Energy above the relaxed shape: 0.0058 hartree

N1: at (-1.212, -4.642, -2.315); force (-0.0002, 0.0002, 0.0000)
C2: at (-1.824, -3.318, -0.234); force (0.0005, 0.0002, 0.0001)
O3: at (-3.864, -3.561, 0.837); force (-0.0004, -0.0002, 0.0000)
C4: at (0.190, -1.551, 0.766); force (0.0001, -0.0004, 0.0001)
C5: at (-0.880, 0.986, 1.462); force (0.0010, -0.0012, -0.0008)
O6: at (-3.035, 0.960, 2.785); force (0.0003, 0.0004, 0.0001)
C7: at (0.213, 3.227, 0.943); force (0.0337, -0.0618, -0.0243)
C8: at (2.555, 3.543, -0.467); force (0.0002, -0.0017, -0.0004)
O9: at (3.873, 1.936, -1.442); force (0.0001, 0.0004, 0.0000)
O10: at (3.177, 6.017, -0.628); force (-0.0007, 0.0000, 0.0004)
H11: at (0.401, -4.315, -3.249); force (0.0001, 0.0000, 0.0000)
H12: at (-2.500, -5.826, -3.048); force (-0.0001, -0.0002, -0.0001)
H13: at (1.763, -1.313, -0.525); force (-0.0001, 0.0001, 0.0001)
H14: at (0.901, -2.421, 2.501); force (0.0000, 0.0000, -0.0001)
H15: at (-3.784, -0.721, 2.603); force (-0.0002, -0.0001, 0.0000)
H16: at (-0.630, 4.787, 1.551); force (-0.0346, 0.0644, 0.0250)
H17: at (4.722, 6.073, -1.593); force (0.0003, 0.0000, -0.0001)